**Deprotonation enthalpies of CC(=O)Nc1ccncc1F (calculated, isolated molecules, 298.15 K, machine-learned potential, ±0.02 eV)**

ion formed	atom	deprotonation enthalpy (eV)
CC(=O)[N-]c1ccncc1F	N	14.767
[CH2-]C(=O)Nc1ccncc1F	C	15.532